**Geometry and vibrations, computed (isolated molecules, Å, at the energy minimum)**

**F/C(=C/S)C1CC1, C5H7FS**

Vibrational wavenumbers, cm⁻¹: 59, 142, 209, 231, 261, 285, 406, 529, 566, 704, 801, 824, 842, 864, 942, 959, 978, 1064, 1090, 1104, 1128, 1176, 1208, 1224, 1304, 1424, 1476, 1516, 1704, 2723, 3149, 3153, 3160, 3204, 3239, 3254
Zero-point energy: 67.1 kcal/mol
Entropy at 298.15 K (vibrations below 60 cm^-1 counted as 60): 363.3 J/(mol K)
Rotational constants (GHz): 3.125, 1.626, 1.126

14
C5H7FS
C 0.17 1.05 -0.54
H -1.28 0.62 1.70
H -0.53 -2.16 0.55
H -1.22 -0.49 -1.17
H 0.62 -0.95 1.28
C -0.30 -1.13 0.75
H -2.44 -0.58 0.98
F -0.50 2.24 -0.48
C -0.69 -0.12 -0.30
C -1.44 -0.19 1.00
S 2.56 -0.25 -1.02
H 1.94 2.07 -0.93
C 1.47 1.10 -0.80
H 1.63 -1.21 -1.01

**F/C(=C/[SiH3])C1CC1, C5H9FSi**

Vibrational wavenumbers, cm⁻¹: 68, 132, 159, 174, 226, 266, 400, 508, 572, 648, 674, 754, 803, 832, 850, 866, 945, 954, 963, 968, 976, 1062, 1093, 1105, 1127, 1134, 1206, 1223, 1286, 1426, 1473, 1516, 1694, 2238, 2257, 2263, 3151, 3156, 3158, 3164, 3240, 3253
Zero-point energy: 77.1 kcal/mol
Entropy at 298.15 K (vibrations below 60 cm^-1 counted as 60): 372.6 J/(mol K)
Rotational constants (GHz): 2.905, 1.650, 1.122

16
C5H9FSi
H 2.66 -0.70 1.45
C 0.82 -0.84 0.22
C 1.43 0.52 0.05
C -1.66 -0.33 -0.01
H -2.86 0.92 -2.08
C 1.69 -0.26 1.30
C -0.62 -0.99 0.49
H 2.22 0.62 -0.67
H 1.25 -1.65 -0.35
H -0.48 0.64 -2.31
Si -1.57 0.94 -1.36
F -0.85 -1.98 1.40
H 1.19 0.07 2.21
H -1.36 2.30 -0.83
H -2.63 -0.62 0.37
H 0.78 1.38 0.13

**F/C(=C/c1ccco1)C1CC1, C9H9FO**

Vibrational wavenumbers, cm⁻¹: 41, 61, 111, 144, 220, 250, 295, 381, 392, 585, 608, 614, 669, 732, 747, 794, 814, 818, 841, 851, 877, 901, 916, 951, 974, 1033, 1056, 1073, 1088, 1109, 1137, 1156, 1199, 1210, 1223, 1267, 1277, 1326, 1409, 1450, 1471, 1510, 1543, 1625, 1734, 3154, 3161, 3197, 3212, 3245, 3259, 3260, 3270, 3293
Zero-point energy: 99.4 kcal/mol
Entropy at 298.15 K (vibrations below 60 cm^-1 counted as 60): 409.6 J/(mol K)
Rotational constants (GHz): 2.593, 0.610, 0.525

20
C9H9FO
H -0.13 -0.06 1.30
H -1.19 -2.95 1.62
C 1.71 2.64 -0.81
C 0.15 -0.65 -1.38
C -0.57 -1.25 -0.43
H 0.22 -1.13 -2.35
C -1.09 -1.94 1.98
H -0.20 1.95 0.14
H -2.42 -0.19 2.28
C -2.15 -0.96 1.58
C 2.50 1.98 -1.70
C -0.77 -0.87 0.97
H 1.87 3.63 -0.43
O 1.99 0.74 -1.96
H -0.64 -1.84 2.95
F -1.23 -2.38 -0.77
H -2.94 -1.32 0.94
C 0.85 0.61 -1.21
H 3.40 2.23 -2.22
C 0.64 1.75 -0.50

**FC(F)(F)/C=C(/c1ccncc1)C1CC1, C11H10F3N**

Vibrational wavenumbers, cm⁻¹: 22, 39, 68, 75, 92, 130, 190, 211, 260, 300, 319, 382, 415, 437, 526, 545, 587, 633, 650, 688, 703, 732, 766, 792, 826, 835, 844, 873, 893, 914, 936, 981, 996, 1005, 1007, 1058, 1088, 1092, 1102, 1130, 1146, 1170, 1187, 1209, 1232, 1241, 1249, 1293, 1326, 1352, 1368, 1435, 1439, 1473, 1512, 1529, 1595, 1642, 1704, 3152, 3158, 3174, 3176, 3198, 3199, 3209, 3213, 3242, 3254
Zero-point energy: 119.0 kcal/mol
Entropy at 298.15 K (vibrations below 60 cm^-1 counted as 60): 482.9 J/(mol K)
Rotational constants (GHz): 1.041, 0.358, 0.315

25
C11H10F3N
C -1.69 -1.12 1.19
F 0.68 -3.34 -1.41
H -1.44 0.63 -1.87
N -0.60 3.60 -0.51
H 1.70 -0.42 -1.89
H -2.31 -1.98 1.38
H -0.45 -1.43 3.01
H 0.81 3.91 0.95
C 0.39 -0.57 -0.24
H -2.19 -0.29 0.71
H 0.05 -2.42 0.83
F 2.57 -2.66 -2.21
F 2.31 -2.89 -0.08
C -0.92 1.33 -1.22
C 0.05 0.87 -0.33
C 1.70 -2.48 -1.20
C -0.25 -1.39 0.81
C -1.20 2.69 -1.27
H 1.45 1.52 1.18
C 0.33 3.16 0.34
C -0.60 -0.79 2.15
C 1.26 -1.06 -1.14
H -1.95 3.06 -1.96
C 0.68 1.82 0.47
H -0.38 0.25 2.31